**Conformers (calculated, isolated molecules, atoms numbered as in the SMILES, hydrogens last, ±0.1 kcal/mol)**

C1CN[C@@H]2OCC[C@H]2C1:

| conformer | shape | ΔE (kcal/mol) |
| --- | --- | --- |
| 1 | O5 on C4 equatorial; C7 on C8 equatorial | 0.00 |
| 2 | differs in other angles | 5.03 |

C1CN[C@@H]2OCCC[C@@H]2C1:

| conformer | shape | ΔE (kcal/mol) |
| --- | --- | --- |
| 1 | differs in other angles | 0.00 |
| 2 | differs in other angles | 1.11 |
| 3 | differs in other angles | 3.53 |
| 4 | differs in other angles | 4.03 |
| 5 | differs in other angles | 5.46 |

C1CN[C@@H]2OCCC[C@H]2C1:

| conformer | shape | ΔE (kcal/mol) |
| --- | --- | --- |
| 1 | O5 on C4 equatorial; C8 on C9 equatorial; N3 on C4 equatorial; C10 on C9 equatorial | 0.00 |
| 2 | differs in other angles | 5.12 |

C1CN[C@@H]2OCS[C@H]2C1:

| conformer | shape | ΔE (kcal/mol) |
| --- | --- | --- |
| 1 | O5 on C4 equatorial; S7 on C8 equatorial | 0.00 |
| 2 | differs in other angles | 5.00 |

C1CN[C@@H]2S[C@@H]3CC[C@@H]3[C@@H]2C1:

| conformer | shape | ΔE (kcal/mol) |
| --- | --- | --- |
| 1 | S5 on C4 axial; C9 on C10 equatorial | 0.00 |
| 2 | S5 on C4 equatorial; C9 on C10 axial | 0.12 |
| 3 | S5 on C4 equatorial; C9 on C10 axial | 2.04 |
| 4 | differs in other angles | 2.59 |
| 5 | differs in other angles | 3.79 |

C1CN[C@@H]2S[C@@H]3CC[C@H]3[C@@H]2C1:

| conformer | shape | ΔE (kcal/mol) |
| --- | --- | --- |
| 1 | differs in other angles | 0.00 |
| 2 | differs in other angles | 1.09 |
| 3 | differs in other angles | 1.56 |
| 4 | differs in other angles | 1.71 |